**Conformers of C1C[C@H]2CON[C@H]2N1, calculated (gas phase, atoms numbered as in the SMILES, hydrogens last, machine-learned potential, ±0.004 eV)**

conformer: shape; energy above the lowest (eV)
- 1: differs in other angles; 0.000
- 2: differs in other angles; 0.113
- 3: differs in other angles; 0.125
- 4: differs in other angles; 0.148
- 5: differs in other angles; 0.266